Bond dissociation enthalpy by substituent (computed, gas phase, 298.15 K, machine-learned potential, ±0.02 eV):

| substituent | molecule | product | bond dissociation enthalpy (eV) |
| --- | --- | --- | --- |
| isopropyl | CC(C)c1ccc(C=O)s1 | CC(C)c1[c]cc(C=O)s1 + [H] | 5.012 |
| methylsulfonyl | CS(=O)(=O)c1ccc(C=O)s1 | CS(=O)(=O)c1[c]cc(C=O)s1 + [H] | 5.098 |
| trifluoromethyl | O=Cc1ccc(C(F)(F)F)s1 | O=Cc1c[c]c(C(F)(F)F)s1 + [H] | 5.085 |
| nitro | O=Cc1ccc([N+](=O)[O-])s1 | O=Cc1c[c]c([N+](=O)[O-])s1 + [H] | 5.143 |
| aminomethyl | NCc1ccc(C=O)s1 | NCc1[c]cc(C=O)s1 + [H] | 5.012 |
| methoxy | COc1ccc(C=O)s1 | COc1[c]cc(C=O)s1 + [H] | 5.044 |
| fluoro | O=Cc1ccc(F)s1 | O=Cc1c[c]c(F)s1 + [H] | 5.120 |
| carbamoyl | NC(=O)c1ccc(C=O)s1 | NC(=O)c1[c]cc(C=O)s1 + [H] | 4.993 |
| cyano | N#Cc1ccc(C=O)s1 | N#Cc1[c]cc(C=O)s1 + [H] | 5.090 |
| methoxycarbonyl | COC(=O)c1ccc(C=O)s1 | COC(=O)c1[c]cc(C=O)s1 + [H] | 5.086 |
| amino | Nc1ccc(C=O)s1 | Nc1[c]cc(C=O)s1 + [H] | 5.050 |
| carboxy | O=Cc1ccc(C(=O)O)s1 | O=Cc1c[c]c(C(=O)O)s1 + [H] | 5.082 |
| ethyl | CCc1ccc(C=O)s1 | CCc1[c]cc(C=O)s1 + [H] | 5.015 |
| acetyl | CC(=O)c1ccc(C=O)s1 | CC(=O)c1[c]cc(C=O)s1 + [H] | 5.006 |
| acetamido | CC(=O)Nc1ccc(C=O)s1 | CC(=O)Nc1[c]cc(C=O)s1 + [H] | 5.042 |
| bromo | O=Cc1ccc(Br)s1 | O=Cc1c[c]c(Br)s1 + [H] | 5.081 |
| vinyl | C=Cc1ccc(C=O)s1 | C=Cc1[c]cc(C=O)s1 + [H] | 5.027 |
| benzyl | O=Cc1ccc(Cc2ccccc2)s1 | O=Cc1c[c]c(Cc2ccccc2)s1 + [H] | 5.026 |
| ethynyl | C#Cc1ccc(C=O)s1 | C#Cc1[c]cc(C=O)s1 + [H] | 5.067 |
| hydroxymethyl | O=Cc1ccc(CO)s1 | O=Cc1c[c]c(CO)s1 + [H] | 4.998 |

| substituent | molecule | product | bond dissociation enthalpy (eV) |
| --- | --- | --- | --- |
| propynyl | CC#CC(Cl)CC | CC#CC(Cl)[CH]C + [H] | 4.263 |
| hydroxy | CCC(O)Cl | C[CH]C(O)Cl + [H] | 4.269 |
| 4-methylphenyl | CCC(Cl)c1ccc(C)cc1 | C[CH]C(Cl)c1ccc(C)cc1 + [H] | 4.247 |
| 4-pyridyl | CCC(Cl)c1ccncc1 | C[CH]C(Cl)c1ccncc1 + [H] | 4.251 |
| 2-thienyl | CCC(Cl)c1cccs1 | C[CH]C(Cl)c1cccs1 + [H] | 4.262 |
| hydroxymethyl | CCC(Cl)CO | C[CH]C(Cl)CO + [H] | 4.235 |
| carboxy | CCC(Cl)C(=O)O | C[CH]C(Cl)C(=O)O + [H] | 4.243 |
| chloromethyl | CCC(Cl)CCl | C[CH]C(Cl)CCl + [H] | 4.254 |
| allyl | C=CCC(Cl)CC | C=CCC(Cl)[CH]C + [H] | 4.240 |
| silyl | CCC([SiH3])Cl | C[CH]C([SiH3])Cl + [H] | 4.203 |
| methoxycarbonyl | CCC(Cl)C(=O)OC | C[CH]C(Cl)C(=O)OC + [H] | 4.308 |
| cyclopropyl | CCC(Cl)C1CC1 | C[CH]C(Cl)C1CC1 + [H] | 4.278 |
| acetoxy | CCC(Cl)OC(C)=O | C[CH]C(Cl)OC(C)=O + [H] | 4.299 |
| carbamoyl | CCC(Cl)C(N)=O | C[CH]C(Cl)C(N)=O + [H] | 4.294 |
| fluoromethyl | CCC(Cl)CF | C[CH]C(Cl)CF + [H] | 4.263 |
| acetyl | CCC(Cl)C(C)=O | C[CH]C(Cl)C(C)=O + [H] | 4.231 |
| methoxymethyl | CCC(Cl)COC | C[CH]C(Cl)COC + [H] | 4.266 |
| methylsulfonyl | CCC(Cl)S(C)(=O)=O | C[CH]C(Cl)S(C)(=O)=O + [H] | 4.277 |
| propargyl | C#CCC(Cl)CC | C#CCC(Cl)[CH]C + [H] | 4.259 |
| 4-chlorophenyl | CCC(Cl)c1ccc(Cl)cc1 | C[CH]C(Cl)c1ccc(Cl)cc1 + [H] | 4.246 |

| substituent | molecule | product | bond dissociation enthalpy (eV) |
| --- | --- | --- | --- |
| 2-thienyl | O=CC(CS)c1cccs1 | O=[C]C(CS)c1cccs1 + [H] | 3.923 |
| propynyl | CC#CC(C=O)CS | CC#CC([C]=O)CS + [H] | 3.941 |
| aminomethyl | NCC(C=O)CS | NCC([C]=O)CS + [H] | 3.879 |
| dimethylamino | CN(C)C(C=O)CS | CN(C)C([C]=O)CS + [H] | 3.811 |
| isopropyl | CC(C)C(C=O)CS | CC(C)C([C]=O)CS + [H] | 3.880 |
| H | O=CCCS | O=[C]CCS + [H] | 3.898 |
| 4-nitrophenyl | O=CC(CS)c1ccc([N+](=O)[O-])cc1 | O=[C]C(CS)c1ccc([N+](=O)[O-])cc1 + [H] | 3.902 |